**Electron affinities of radicals, computed (gas phase, 298.15 K, from a machine-learned potential, ±0.6 kcal/mol)**

{"radical": "COC(O)([CH]C#N)Cc1cccs1", "anion": "COC(O)([CH-]C#N)Cc1cccs1", "electron_affinity_kcal_per_mol": 49.4}
{"radical": "COC([O])(CC#N)Cc1cccs1", "anion": "COC([O-])(CC#N)Cc1cccs1", "electron_affinity_kcal_per_mol": 75.2}